Geometry, calculated (gas phase, Å, at the energy minimum)

CP(C)COC(=N)CBr, C5H11BrNOP

20
CP(C)COC(=N)CBr
H -0.00 1.98 0.91
H 1.66 2.01 1.53
O -0.16 -0.50 0.12
C 0.28 1.64 -1.97
N 0.24 -2.69 0.63
P 1.65 1.31 -0.79
C -0.55 -1.71 0.57
H 1.86 -0.71 0.54
H 1.39 -1.09 -1.11
H 0.31 2.69 -2.26
C 1.03 2.23 0.67
H -2.14 -0.83 1.69
H -2.60 -1.35 0.07
H -0.70 1.43 -1.53
H 0.41 1.04 -2.87
C 1.21 -0.40 -0.28
H 1.10 3.30 0.47
C -2.01 -1.60 0.94
H -0.25 -3.51 0.99
Br -2.73 -3.23 1.67

Rotational constants (GHz): 2.804, 0.297, 0.290

COC(CCCl)(OC)c1ccccc1, C11H15ClO2

29
COC(CCCl)(OC)c1ccccc1
H -1.41 0.96 1.59
H 1.70 2.84 0.63
C -1.12 2.30 -0.07
H 2.03 -1.68 2.50
Cl -2.17 3.60 0.57
H -0.33 2.78 -0.62
C -0.04 -0.66 -1.72
O 0.82 -0.27 1.75
C -0.33 -0.60 -0.36
C -0.73 -1.56 -2.54
H -1.52 -1.40 1.23
H 1.28 -2.14 0.96
H -0.50 -1.60 -3.59
H -1.73 1.71 -0.75
C 1.74 -1.33 1.52
C -1.99 -2.33 -0.64
H 0.72 -0.02 -2.13
C 0.37 0.37 0.57
H 2.62 -0.97 0.98
H -0.08 2.08 1.80
C -0.59 1.45 1.07
H -2.75 -2.98 -0.22
C -1.71 -2.39 -2.00
O 1.45 0.92 -0.15
C -1.31 -1.44 0.17
H 3.13 2.02 -0.02
H -2.24 -3.08 -2.64
C 2.22 1.88 0.56
H 2.46 1.53 1.56

Rotational constants (GHz): 0.720, 0.457, 0.348